## Acidities of CN(CBr)C(=O)CO, calculated (gas phase, 298.15 K, from a machine-learned potential, ±1.9 kJ/mol)

{"ion_formed": "CN(CBr)C(=O)C[O-]", "atom": "O", "deprotonation_enthalpy_kj_per_mol": 1498.8}